Distorted molecules: calculated positions (Å) and forces (kcal/mol/Å, ±0.2); atoms in the order of the SMILES, hydrogens last

**C=CCCC(=O)/N=C/NC(C)=O**

Energy above the relaxed shape: 179.1 kcal/mol

{"atoms": ["C", "C", "C", "C", "C", "O", "N", "C", "N", "C", "C", "O", "H", "H", "H", "H", "H", "H", "H", "H", "H", "H", "H", "H"],
 "positions": [[2.547, 3.79, 1.001], [2.349, 2.385, 1.139], [3.047, 1.444, 0.168], [2.076, 0.492, -0.567], [1.021, -0.293, 0.197], [1.222, -0.446, 1.467], [0.143, -0.784, -0.636], [-1.164, -1.144, 0.028], [-1.975, -1.704, -0.627], [-3.139, -1.926, -0.094], [-4.392, -2.569, -0.932], [-3.47, -1.59, 1.072], [2.233, 4.431, 1.654], [3.217, 3.972, 0.244], [1.637, 1.886, 1.858], [3.619, 0.631, 1.09], [3.722, 1.728, -0.319], [1.369, 1.219, -1.133], [2.575, -0.135, -1.201], [-1.276, -0.866, 1.074], [-1.941, -2.032, -1.624], [-5.247, -2.706, -0.572], [-3.81, -3.608, -1.355], [-4.417, -1.978, -2.086]],
 "forces": [[6.0, -197.6, -33.8], [-2.4, 66.9, -20.1], [-220.1, -186.7, 271.5], [-57.3, 96.2, 17.1], [109.2, 24.6, 122.0], [-41.8, -0.8, -79.5], [-178.6, -62.5, 27.1], [354.1, 158.9, 69.9], [-135.1, -126.0, -197.4], [-235.9, -13.5, 106.7], [292.5, 12.2, -190.4], [39.1, -16.4, -57.5], [-44.0, 86.7, 78.3], [31.7, 28.2, -34.6], [24.0, 19.1, -17.6], [-29.7, 48.0, -61.8], [223.6, 110.2, -171.2], [30.8, -27.1, 0.3], [25.5, -34.9, -43.7], [-8.5, -3.7, -5.9], [24.5, 18.7, 29.7], [-152.6, -19.9, 82.9], [-49.2, 51.5, 28.6], [-5.7, -32.2, 79.5]]}

**CS/C=C\C=C=O**

Energy above the relaxed shape: 17.1 kcal/mol

{"atoms": ["C", "S", "C", "C", "C", "C", "O", "H", "H", "H", "H", "H", "H"],
 "positions": [[0.087, -0.547, -2.673], [0.75, -0.568, -1.091], [-0.446, 0.251, -0.219], [-0.59, 0.536, 1.127], [0.551, 0.09, 2.038], [0.485, 0.401, 3.319], [0.487, 0.631, 4.421], [-0.068, 0.415, -2.993], [-0.779, -1.129, -2.704], [0.841, -1.041, -3.294], [-1.434, 0.439, -0.823], [-1.431, 1.024, 1.532], [1.481, -0.335, 1.617]],
 "forces": [[27.6, -37.1, -18.6], [45.7, -11.8, 44.0], [-105.5, 32.5, 21.0], [84.2, -47.6, -32.8], [-27.6, 19.8, -25.4], [19.6, -25.5, -87.3], [-7.2, 20.3, 90.4], [-10.0, 50.8, -22.0], [-34.5, -17.8, -5.2], [-4.2, 4.9, -1.4], [47.6, -2.6, 21.3], [-18.1, 8.0, 4.7], [-17.7, 6.1, 11.2]]}